Computed bond lengths and angles (gas phase, atoms numbered as in the SMILES, hydrogens last)

**C=C[SiH2]CC#N**

bond: length (Å)
- C1=C2: 1.339
- C2-Si3: 1.847
- Si3-C4: 1.895
- C4-C5: 1.454
- C5#N6: 1.157
- C1-H7: 1.083
- C1-H8: 1.082
- C2-H9: 1.086
- Si3-H10: 1.474
- Si3-H11: 1.476
- C4-H12: 1.090
- C4-H13: 1.090

angle: value (degrees)
- C1-C2-Si3: 122.3
- C2-Si3-C4: 109.9
- Si3-C4-C5: 110.4
- C4-C5-N6: 176.7

**C=C[SiH2]CC(=O)OC**

bond: length (Å)
- C1=C2: 1.339
- C2-Si3: 1.852
- Si3-C4: 1.886
- C4-C5: 1.494
- C5=O6: 1.206
- C5-O7: 1.345
- O7-C8: 1.431
- C1-H9: 1.083
- C1-H10: 1.083
- C2-H11: 1.087
- Si3-H12: 1.477
- Si3-H13: 1.478
- C4-H14: 1.090
- C4-H15: 1.088
- C8-H16: 1.087
- C8-H17: 1.087
- C8-H18: 1.084

angle: value (degrees)
- C1-C2-Si3: 124.1
- C2-Si3-C4: 111.9
- Si3-C4-C5: 113.8
- C4-C5-O6: 125.6
- C4-C5-O7: 111.3
- O6-C5-O7: 123.1
- C5-O7-C8: 114.4

**C=C[SiH2]CC(F)(F)F**

bond: length (Å)
- C1=C2: 1.338
- C2-Si3: 1.850
- Si3-C4: 1.889
- C4-C5: 1.497
- C5-F6: 1.344
- C5-F7: 1.341
- C5-F8: 1.340
- C1-H9: 1.083
- C1-H10: 1.082
- C2-H11: 1.085
- Si3-H12: 1.475
- Si3-H13: 1.476
- C4-H14: 1.090
- C4-H15: 1.090

angle: value (degrees)
- C1-C2-Si3: 121.9
- C2-Si3-C4: 112.0
- Si3-C4-C5: 115.4
- C4-C5-F6: 111.9
- C4-C5-F7: 112.0
- C4-C5-F8: 112.4
- F6-C5-F7: 106.8
- F6-C5-F8: 106.6
- F7-C5-F8: 106.7

**C=C[SiH2]CCF**

bond: length (Å)
- C1=C2: 1.339
- C2-Si3: 1.855
- Si3-C4: 1.877
- C4-C5: 1.507
- C5-F6: 1.393
- C1-H7: 1.083
- C1-H8: 1.083
- C2-H9: 1.087
- Si3-H10: 1.477
- Si3-H11: 1.479
- C4-H12: 1.092
- C4-H13: 1.093
- C5-H14: 1.090
- C5-H15: 1.090

angle: value (degrees)
- C1-C2-Si3: 123.0
- C2-Si3-C4: 110.7
- Si3-C4-C5: 113.3
- C4-C5-F6: 110.3

**C=C[SiH2]COc1ccccc1**

bond: length (Å)
- C1=C2: 1.338
- C2-Si3: 1.851
- Si3-C4: 1.884
- C4-O5: 1.426
- O5-C6: 1.364
- C6:C7: 1.396
- C7:C8: 1.384
- C8:C9: 1.394
- C9:C10: 1.386
- C10:C11: 1.395
- C11:C6: 1.391
- C1-H12: 1.083
- C1-H13: 1.083
- C2-H14: 1.085
- Si3-H15: 1.476
- Si3-H16: 1.479
- C4-H17: 1.095
- C4-H18: 1.095
- C7-H19: 1.080
- C8-H20: 1.081
- C9-H21: 1.080
- C10-H22: 1.081
- C11-H23: 1.079

angle: value (degrees)
- C1-C2-Si3: 122.7
- C2-Si3-C4: 110.4
- Si3-C4-O5: 106.4
- C4-O5-C6: 117.6
- O5-C6-C7: 115.5
- O5-C6-C11: 124.3
- C7-C6-C11: 120.2
- C6-C7-C8: 119.9
- C7-C8-C9: 120.5
- C8-C9-C10: 119.2
- C9-C10-C11: 121.0
- C10-C11-C6: 119.2

**C=C[SiH2]Cc1ccc(N)cc1**

bond: length (Å)
- C1=C2: 1.339
- C2-Si3: 1.855
- Si3-C4: 1.879
- C4-C5: 1.504
- C5:C6: 1.395
- C6:C7: 1.389
- C7:C8: 1.395
- C8-N9: 1.401
- C8:C10: 1.395
- C10:C11: 1.389
- C11:C5: 1.395
- C1-H12: 1.083
- C1-H13: 1.083
- C2-H14: 1.086
- Si3-H15: 1.481
- Si3-H16: 1.479
- C4-H17: 1.092
- C4-H18: 1.092
- C6-H19: 1.083
- C7-H20: 1.083
- N9-H21: 1.007
- N9-H22: 1.007
- C10-H23: 1.083
- C11-H24: 1.083

angle: value (degrees)
- C1-C2-Si3: 122.7
- C2-Si3-C4: 110.8
- Si3-C4-C5: 110.7
- C4-C5-C6: 121.3
- C4-C5-C11: 121.2
- C6-C5-C11: 117.5
- C5-C6-C7: 121.5
- C6-C7-C8: 120.5
- C7-C8-N9: 120.7
- C7-C8-C10: 118.4
- N9-C8-C10: 120.7
- C8-C10-C11: 120.5
- C10-C11-C5: 121.5